Dissociation curves of CN(C)CC=S and acetonitrile, CC#N, S···C, calculated (gas phase, molecules kept rigid in the shapes that they have in contact, zero with the same shapes far apart, ±0.004 eV)

distance (Å): energy (eV)
3.20: -0.093
3.40: -0.171
3.60: -0.189
3.80: -0.179
4.00: -0.158
4.30: -0.126
4.60: -0.098
5.10: -0.065
5.60: -0.045
6.60: -0.025
7.60: -0.015
9.60: -0.007